# Tautomeric equilibria (calculated, isolated molecules, 298.15 K, ±0.5 kcal/mol)

tautomer A: tautomer B; ΔH (A to B) (kcal/mol); ΔG (A to B) (kcal/mol)
- O=[N+]([O-])C1NCCCO1: [O-][N+](O)=C1NCCCO1; 11.0; 10.5
- O=C(CC(F)(F)F)CC(F)(F)F: OC(=CC(F)(F)F)CC(F)(F)F; 7.3; 6.9